**Conformers, calculated (gas phase, atoms numbered as in the SMILES, hydrogens last, ±0.4 kJ/mol)**

CS(=O)(=O)[C@H]1OC[C@@H](CN)[C@H]2OC[C@@H](C#N)[C@H]2O1

conformer: shape | energy above the lowest (kJ/mol)
1: C1-S2-C5-O6 -171°; C7-C8-C9-N10 176°; C8-C9-N10-H28 161° | 0.0
2: C1-S2-C5-O6 -172°; C7-C8-C9-N10 -172°; C8-C9-N10-H28 -165° | 2.3
3: C1-S2-C5-O6 -173°; C7-C8-C9-N10 47°; C8-C9-N10-H28 -174°; hydrogen bond N10-H···O12 2.21 Å | 4.3
4: C1-S2-C5-O6 -171°; C7-C8-C9-N10 178°; C8-C9-N10-H28 54° | 4.3

Cc1ccc(CC(=O)[C@H](O)CC(=O)O)cc1

1: C4-C5-C6-C7 -106°; C5-C6-C7-O8 -101°; C6-C7-C9-O10 21°; C7-C9-O10-H25 180°; C7-C9-C11-C12 -177°; hydrogen bond O10-H···O13 2.05 Å | 0.0
2: C4-C5-C6-C7 -122°; C5-C6-C7-O8 -127°; C6-C7-C9-O10 174°; C7-C9-O10-H25 7°; C7-C9-C11-C12 56°; hydrogen bond O10-H···O8 1.96 Å | 0.6
3: C4-C5-C6-C7 133°; C5-C6-C7-O8 92°; C6-C7-C9-O10 -180°; C7-C9-O10-H25 1°; C7-C9-C11-C12 -86°; hydrogen bond O10-H···O8 1.95 Å | 0.8
4: C4-C5-C6-C7 -91°; C5-C6-C7-O8 7°; C6-C7-C9-O10 -17°; C7-C9-O10-H25 -68°; C7-C9-C11-C12 64°; hydrogen bond O10-H···O13 2.09 Å | 5.0
5: C4-C5-C6-C7 -107°; C5-C6-C7-O8 -124°; C6-C7-C9-O10 -96°; C7-C9-O10-H25 64°; C7-C9-C11-C12 -65° | 11.9